Computed conformers (isolated molecules, atoms numbered as in the SMILES, hydrogens last, from a machine-learned potential, ±0.4 kJ/mol)

**CP(C)C1Cc2ccccc2C1**

| conformer | shape | energy above the lowest (kJ/mol) |
| --- | --- | --- |
| 1 | C1-P2-C4-C5 171° | 0.0 |
| 2 | C1-P2-C4-C5 177° | 4.3 |
| 3 | C1-P2-C4-C5 -72° | 4.5 |
| 4 | C1-P2-C4-C5 -174° | 5.5 |

**CP(C)[C@H]1Cc2nc(NC(=O)N[C@H]3CNCS3)nc(O)c21**

| conformer | shape | energy above the lowest (kJ/mol) |
| --- | --- | --- |
| 1 | C1-P2-C4-C5 -68°; N7-C8-N9-C10 178°; C8-N9-C10-O11 177°; N9-C10-N12-C13 174°; C10-N12-C13-C14 79°; hydrogen bond N12-H···N18 1.95 Å | 0.0 |
| 2 | C1-P2-C4-C5 56°; N7-C8-N9-C10 -7°; C8-N9-C10-O11 -173°; N9-C10-N12-C13 -168°; C10-N12-C13-C14 -51°; hydrogen bond N12-H···N7 1.90 Å; hydrogen bond N15-H···O11 2.03 Å | 3.4 |
| 3 | C1-P2-C4-C5 56°; N7-C8-N9-C10 179°; C8-N9-C10-O11 176°; N9-C10-N12-C13 173°; C10-N12-C13-C14 80°; hydrogen bond N12-H···N18 1.94 Å | 5.8 |
| 4 | C1-P2-C4-C5 -68°; N7-C8-N9-C10 -1°; C8-N9-C10-O11 -175°; N9-C10-N12-C13 -172°; C10-N12-C13-C14 -63°; hydrogen bond N12-H···N7 1.92 Å | 7.7 |
| 5 | C1-P2-C4-C5 -68°; N7-C8-N9-C10 179°; C8-N9-C10-O11 179°; N9-C10-N12-C13 176°; C10-N12-C13-C14 79°; hydrogen bond N12-H···N18 1.94 Å | 8.6 |

**CP(C)[C@H]1Cc2nc(NC(=O)N[C@@H]3CNCS3)nc(O)c21**

| conformer | shape | energy above the lowest (kJ/mol) |
| --- | --- | --- |
| 1 | C1-P2-C4-C5 -170°; N7-C8-N9-C10 -2°; C8-N9-C10-O11 -177°; N9-C10-N12-C13 -175°; C10-N12-C13-C14 -79°; hydrogen bond N12-H···N7 1.95 Å | 0.0 |
| 2 | C1-P2-C4-C5 83°; N7-C8-N9-C10 3°; C8-N9-C10-O11 176°; N9-C10-N12-C13 169°; C10-N12-C13-C14 51°; hydrogen bond N12-H···N7 1.90 Å; hydrogen bond N15-H···O11 2.04 Å | 1.6 |
| 3 | C1-P2-C4-C5 56°; N7-C8-N9-C10 -1°; C8-N9-C10-O11 -179°; N9-C10-N12-C13 -175°; C10-N12-C13-C14 -80°; hydrogen bond N12-H···N7 1.95 Å | 6.0 |
| 4 | C1-P2-C4-C5 -46°; N7-C8-N9-C10 -178°; C8-N9-C10-O11 175°; N9-C10-N12-C13 169°; C10-N12-C13-C14 51°; hydrogen bond N12-H···N18 1.93 Å; hydrogen bond N15-H···O11 2.04 Å | 13.0 |

**CP(C)[C@H]1N(C(=O)O)C[C@H](N)[C@@]2([N+](=O)[O-])[C@]1(CF)[C@]2(CO)[N+](=O)[O-]**

| conformer | shape | energy above the lowest (kJ/mol) |
| --- | --- | --- |
| 1 | C1-P2-C4-N5 141°; C4-N5-C6-O7 179°; N5-C6-O8-H32 -174°; C9-C10-N11-H36 173°; C10-C12-N13-O14 112°; hydrogen bond O21-H···O24 2.18 Å | 0.0 |
| 2 | C1-P2-C4-N5 42°; C4-N5-C6-O7 -173°; N5-C6-O8-H32 -173°; C9-C10-N11-H36 -51°; C10-C12-N13-O14 -66°; hydrogen bond O21-H···O23 2.15 Å | 7.9 |
| 3 | C1-P2-C4-N5 55°; C4-N5-C6-O7 179°; N5-C6-O8-H32 -176°; C9-C10-N11-H36 168°; C10-C12-N13-O14 145°; hydrogen bond O21-H···O24 2.18 Å | 17.9 |
| 4 | C1-P2-C4-N5 157°; C4-N5-C6-O7 150°; N5-C6-O8-H32 -4°; C9-C10-N11-H36 56°; C10-C12-N13-O14 -70°; hydrogen bond O21-H···O23 2.17 Å | 25.2 |
| 5 | C1-P2-C4-N5 46°; C4-N5-C6-O7 -7°; N5-C6-O8-H32 178°; C9-C10-N11-H36 -81°; C10-C12-N13-O14 -94°; hydrogen bond N11-H···O21 2.11 Å; hydrogen bond O21-H···O23 2.12 Å | 38.0 |

**CP(C)[C@H]1N(C(=O)O)C[C@H](N)[C@@]2([N+](=O)[O-])[C@]1(CF)[C@@]2(CO)[N+](=O)[O-]**

| conformer | shape | energy above the lowest (kJ/mol) |
| --- | --- | --- |
| 1 | C1-P2-C4-N5 148°; C4-N5-C6-O7 171°; N5-C6-O8-H32 -176°; C9-C10-N11-H36 -52°; C10-C12-N13-O14 -106°; hydrogen bond O21-H···O24 2.18 Å | 0.0 |
| 2 | C1-P2-C4-N5 -63°; C4-N5-C6-O7 -3°; N5-C6-O8-H32 177°; C9-C10-N11-H36 69°; C10-C12-N13-O14 -109°; hydrogen bond O21-H···O14 2.22 Å | 0.3 |
| 3 | C1-P2-C4-N5 38°; C4-N5-C6-O7 -4°; N5-C6-O8-H32 177°; C9-C10-N11-H36 165°; C10-C12-N13-O14 83°; hydrogen bond O21-H···O15 2.11 Å | 19.7 |
| 4 | C1-P2-C4-N5 150°; C4-N5-C6-O7 168°; N5-C6-O8-H32 -176°; C9-C10-N11-H36 69°; C10-C12-N13-O14 -113°; hydrogen bond N11-H···O24 2.27 Å; hydrogen bond O21-H···O14 2.17 Å | 21.7 |
| 5 | C1-P2-C4-N5 144°; C4-N5-C6-O7 -6°; N5-C6-O8-H32 176°; C9-C10-N11-H36 -73°; C10-C12-N13-O14 -108° | 22.7 |

**CP(C)[C@H]1N[C@H](C(=O)O)[C@@H]2SC[C@H]2[C@@H]1C(=O)NC1CCCC1**

| conformer | shape | energy above the lowest (kJ/mol) |
| --- | --- | --- |
| 1 | C1-P2-C4-N5 69°; N5-C6-C7-O8 -27°; C6-C7-O9-H32 175°; C13-C14-C15-O16 -66°; C14-C15-N17-C18 -177°; P2 on C4 equatorial; C7 on C6 axial; S11 on C10 equatorial; C12 on C13 equatorial; C15 on C14 equatorial | 0.0 |
| 2 | C1-P2-C4-N5 53°; N5-C6-C7-O8 -14°; C6-C7-O9-H32 177°; C13-C14-C15-O16 -52°; C14-C15-N17-C18 173°; P2 on C4 equatorial; C7 on C6 axial; S11 on C10 equatorial; C12 on C13 equatorial; C15 on C14 equatorial | 0.3 |
| 3 | C1-P2-C4-N5 71°; N5-C6-C7-O8 -33°; C6-C7-O9-H32 175°; C13-C14-C15-O16 114°; C14-C15-N17-C18 179°; P2 on C4 equatorial; C7 on C6 axial; S11 on C10 equatorial; C12 on C13 equatorial; C15 on C14 equatorial | 0.6 |
| 4 | C1-P2-C4-N5 52°; N5-C6-C7-O8 -13°; C6-C7-O9-H32 178°; C13-C14-C15-O16 -53°; C14-C15-N17-C18 176°; P2 on C4 equatorial; C7 on C6 axial; S11 on C10 equatorial; C12 on C13 equatorial; C15 on C14 equatorial | 1.4 |
| 5 | C1-P2-C4-N5 72°; N5-C6-C7-O8 -164°; C6-C7-O9-H32 -3°; C13-C14-C15-O16 -73°; C14-C15-N17-C18 -171°; P2 on C4 equatorial; C7 on C6 axial; S11 on C10 equatorial; C12 on C13 equatorial; C15 on C14 equatorial; hydrogen bond O9-H···N5 1.95 Å | 4.7 |